Bond strengths of CC#CCC(=O)SC, calculated (gas phase, 298.15 K, ±0.02 eV)

| bond | radicals formed | bond dissociation enthalpy (eV) |
| --- | --- | --- |
| C-C | [CH3] + [C]#CCC(=O)SC | 5.426 |
| C-C | [C]#CC + [CH2]C(=O)SC | 5.064 |
| C-H | [CH2]SC(=O)CC#CC + [H] | 4.087 |
| C-H | [CH2]C#CCC(=O)SC + [H] | 3.952 |
| C-H | CC#C[CH]C(=O)SC + [H] | 3.563 |
| C-S | CC#CCC(=O)[S] + [CH3] | 3.254 |
| C-S | CC#CC[C]=O + C[S] | 3.230 |
| C-C | [CH2]C#CC + CS[C]=O | 2.991 |